Tautomers, calculated (isolated molecules, 298.15 K, from a machine-learned potential, ±0.5 kcal/mol):

{"tautomer_a": "O=[N+]([O-])C=COP(=O)(O)O", "tautomer_b": "O=P(O)(O)OC=C=[N+]([O-])O", "delta_h_a_to_b_kcal_per_mol": 34.3, "delta_g_a_to_b_kcal_per_mol": 35.2, "b_at_equilibrium": "<1"}
{"tautomer_a": "COC(=O)C1CCC(=O)C(Cl)C1", "tautomer_b": "COC(O)=C1CCC(O)=C(Cl)C1", "delta_h_a_to_b_kcal_per_mol": 32.5, "delta_g_a_to_b_kcal_per_mol": 32.1, "b_at_equilibrium": "<1"}
{"tautomer_a": "COC(=O)C1CCC(=O)C(Cl)C1", "tautomer_b": "COC(=O)C1CCC(O)=C(Cl)C1", "delta_h_a_to_b_kcal_per_mol": 5.2, "delta_g_a_to_b_kcal_per_mol": 5.2, "b_at_equilibrium": "<1"}
{"tautomer_a": "COC(=O)C1CCC(=O)C(Cl)C1", "tautomer_b": "COC(=O)C1CC=C(O)C(Cl)C1", "delta_h_a_to_b_kcal_per_mol": 7.9, "delta_g_a_to_b_kcal_per_mol": 8.4, "b_at_equilibrium": "<1"}
{"tautomer_a": "COC(=O)C1CCC(=O)C(Cl)C1", "tautomer_b": "COC(O)=C1CC=C(O)C(Cl)C1", "delta_h_a_to_b_kcal_per_mol": 35.1, "delta_g_a_to_b_kcal_per_mol": 34.8, "b_at_equilibrium": "<1"}
{"tautomer_a": "CC(C)(C)N1CCC(C(N)=O)CC1=O", "tautomer_b": "CC(C)(C)N1CCC(C(N)=O)C=C1O", "delta_h_a_to_b_kcal_per_mol": 22.4, "delta_g_a_to_b_kcal_per_mol": 22.1, "b_at_equilibrium": "<1"}
{"tautomer_a": "CC(C)(C)N1CCC(C(N)=O)CC1=O", "tautomer_b": "CC(C)(C)N1CCC(=C(N)O)C=C1O", "delta_h_a_to_b_kcal_per_mol": 43.6, "delta_g_a_to_b_kcal_per_mol": 43.4, "b_at_equilibrium": "<1"}
{"tautomer_a": "CC(C)(C)N1CCC(C(N)=O)CC1=O", "tautomer_b": "CC(C)(C)N1CCC(C(=N)O)C=C1O", "delta_h_a_to_b_kcal_per_mol": 33.8, "delta_g_a_to_b_kcal_per_mol": 33.8, "b_at_equilibrium": "<1"}
{"tautomer_a": "CC(C)(C)N1CCC(C(N)=O)CC1=O", "tautomer_b": "CC(C)(C)N1CCC(C(=N)O)CC1=O", "delta_h_a_to_b_kcal_per_mol": 13.9, "delta_g_a_to_b_kcal_per_mol": 13.8, "b_at_equilibrium": "<1"}
{"tautomer_a": "C[Si](C)(C)CC(=O)C(=O)CC(N)=O", "tautomer_b": "C[Si](C)(C)C=C(O)C(O)=CC(=N)O", "delta_h_a_to_b_kcal_per_mol": 20.8, "delta_g_a_to_b_kcal_per_mol": 21.7, "b_at_equilibrium": "<1"}
{"tautomer_a": "C[Si](C)(C)CC(=O)C(=O)CC(N)=O", "tautomer_b": "C[Si](C)(C)CC(=O)C(O)=CC(=N)O", "delta_h_a_to_b_kcal_per_mol": 12.0, "delta_g_a_to_b_kcal_per_mol": 13.3, "b_at_equilibrium": "<1"}
{"tautomer_a": "C[Si](C)(C)CC(=O)C(=O)CC(N)=O", "tautomer_b": "C[Si](C)(C)CC(=O)C(O)=CC(N)=O", "delta_h_a_to_b_kcal_per_mol": -2.2, "delta_g_a_to_b_kcal_per_mol": -1.6, "b_at_equilibrium": 93}
{"tautomer_a": "C[Si](C)(C)CC(=O)C(=O)CC(N)=O", "tautomer_b": "C[Si](C)(C)C=C(O)C(O)=CC(N)=O", "delta_h_a_to_b_kcal_per_mol": 6.7, "delta_g_a_to_b_kcal_per_mol": 6.8, "b_at_equilibrium": "<1"}
{"tautomer_a": "C#Cc1nc(N)cc(C(N)=O)n1", "tautomer_b": "C#Cc1nc(=N)cc(C(N)=O)[nH]1", "delta_h_a_to_b_kcal_per_mol": 18.4, "delta_g_a_to_b_kcal_per_mol": 17.8, "b_at_equilibrium": "<1"}
{"tautomer_a": "C#Cc1nc(N)cc(C(N)=O)n1", "tautomer_b": "C#Cc1nc(C(N)=O)cc(=N)[nH]1", "delta_h_a_to_b_kcal_per_mol": 13.1, "delta_g_a_to_b_kcal_per_mol": 13.2, "b_at_equilibrium": "<1"}
{"tautomer_a": "C#Cc1nc(N)cc(C(N)=O)n1", "tautomer_b": "C#Cc1nc(N)cc(C(=N)O)n1", "delta_h_a_to_b_kcal_per_mol": 13.7, "delta_g_a_to_b_kcal_per_mol": 14.0, "b_at_equilibrium": "<1"}
{"tautomer_a": "C#Cc1nc(N)cc(C(N)=O)n1", "tautomer_b": "C#Cc1nc(=N)cc(C(=N)O)[nH]1", "delta_h_a_to_b_kcal_per_mol": 32.2, "delta_g_a_to_b_kcal_per_mol": 32.2, "b_at_equilibrium": "<1"}
{"tautomer_a": "O=c1cc([SiH3])cc[nH]1", "tautomer_b": "Oc1cc([SiH3])ccn1", "delta_h_a_to_b_kcal_per_mol": -0.5, "delta_g_a_to_b_kcal_per_mol": -0.5, "b_at_equilibrium": 70}
{"tautomer_a": "CC(=O)N=CP(C)C", "tautomer_b": "C=C(O)N=CP(C)C", "delta_h_a_to_b_kcal_per_mol": 14.9, "delta_g_a_to_b_kcal_per_mol": 15.8, "b_at_equilibrium": "<1"}
{"tautomer_a": "OC(=COc1ccccc1)CC(F)F", "tautomer_b": "OC(=CC(F)F)COc1ccccc1", "delta_h_a_to_b_kcal_per_mol": 3.2, "delta_g_a_to_b_kcal_per_mol": 3.4, "b_at_equilibrium": "<1"}
{"tautomer_a": "OC(=COc1ccccc1)CC(F)F", "tautomer_b": "O=C(COc1ccccc1)CC(F)F", "delta_h_a_to_b_kcal_per_mol": -6.2, "delta_g_a_to_b_kcal_per_mol": -6.0, "b_at_equilibrium": ">99"}
{"tautomer_a": "CC(=O)CC=CCF", "tautomer_b": "C=C(O)C=CCCF", "delta_h_a_to_b_kcal_per_mol": 7.6, "delta_g_a_to_b_kcal_per_mol": 8.6, "b_at_equilibrium": "<1"}
{"tautomer_a": "CC(=O)CC=CCF", "tautomer_b": "CC(=O)C=CCCF", "delta_h_a_to_b_kcal_per_mol": -2.7, "delta_g_a_to_b_kcal_per_mol": -2.1, "b_at_equilibrium": 97}
{"tautomer_a": "CC(=O)CC=CCF", "tautomer_b": "C=C(O)CC=CCF", "delta_h_a_to_b_kcal_per_mol": 11.4, "delta_g_a_to_b_kcal_per_mol": 12.3, "b_at_equilibrium": "<1"}
{"tautomer_a": "CC(=O)CC=CCF", "tautomer_b": "CC(O)=CC=CCF", "delta_h_a_to_b_kcal_per_mol": 5.6, "delta_g_a_to_b_kcal_per_mol": 6.3, "b_at_equilibrium": "<1"}
{"tautomer_a": "CC(=O)CON=O", "tautomer_b": "CC(O)=CON=O", "delta_h_a_to_b_kcal_per_mol": 7.7, "delta_g_a_to_b_kcal_per_mol": 8.0, "b_at_equilibrium": "<1"}
{"tautomer_a": "CC(=O)CON=O", "tautomer_b": "C=C(O)CON=O", "delta_h_a_to_b_kcal_per_mol": 10.8, "delta_g_a_to_b_kcal_per_mol": 11.3, "b_at_equilibrium": "<1"}
{"tautomer_a": "CC(=O)ON1CC1Oc1ccccc1", "tautomer_b": "C=C(O)ON1CC1Oc1ccccc1", "delta_h_a_to_b_kcal_per_mol": 23.1, "delta_g_a_to_b_kcal_per_mol": 24.0, "b_at_equilibrium": "<1"}